# Computed electron affinities of radicals (gas phase, 298.15 K, ±0.5 kcal/mol)

radical	anion	electron affinity (kcal/mol)
CC#CC(=C=O)[CH]C(N)=O	CC#CC(=C=O)[CH-]C(N)=O	40.0
CN(C)c1ccc2c(c1)[N]C=C2C(C)(C)C	CN(C)c1ccc2c(C(C)(C)C)c[n-]c2c1	50.1
[CH2]S(=O)C(=O)C1CO1	[CH2-]S(=O)C(=O)C1CO1	54.0
CS(=O)C(=O)[C]1CO1	CS(=O)C(=O)[C-]1CO1	53.3
[CH2]C(=O)OC(=O)C=CC(O)CC(=O)O	[CH2-]C(=O)OC(=O)C=CC(O)CC(=O)O	62.8
CC(=O)OC(=O)C=CC(O)[CH]C(=O)O	CC(=O)OC(=O)C=CC(O)[CH-]C(=O)O	64.4
CC(=O)OC(=O)C=CC(O)CC([O])=O	CC(=O)OC(=O)C=CC(O)CC(=O)[O-]	98.9
CC([S])CCC#N	CC([S-])CCC#N	59.9
CC(S)C[CH]C#N	CC(S)C[CH-]C#N	39.5
[CH2]C(=O)OCSCO	[CH2-]C(=O)OCSCO	57.1